Calculated positions (Å), molecules relaxed and distorted. Atoms in the order of the SMILES, hydrogens last

## C=CO[C@H]([SiH3])/C=C/[S@](C)=O

1.294 eV higher:
atom	x (Å)	y (Å)	z (Å)
C1	-1.158	-2.204	0.165
C2	-1.791	-1.446	-0.612
O3	-1.869	-0.146	-0.577
C4	-1.321	0.531	0.529
Si5	-2.204	2.331	0.468
C6	0.222	0.729	0.479
C7	0.987	0.493	-0.592
S8	2.718	0.771	-0.489
C9	3.172	-0.976	-0.717
O10	2.982	1.071	0.909
H11	-1.260	-3.250	0.180
H12	-0.675	-1.829	1.107
H13	-2.291	-1.895	-1.493
H14	-1.613	0.080	1.414
H15	-3.523	2.152	0.695
H16	-1.812	2.966	-0.826
H17	-1.580	3.183	1.539
H18	0.620	1.120	1.354
H19	0.580	0.232	-1.461
H20	4.285	-0.969	-0.657
H21	2.705	-1.551	0.148
H22	2.792	-1.238	-1.790

Relaxed:
atom	x (Å)	y (Å)	z (Å)
C1	-1.168	-2.225	0.302
C2	-1.764	-1.447	-0.599
O3	-1.847	-0.088	-0.609
C4	-1.308	0.604	0.516
Si5	-2.122	2.321	0.482
C6	0.178	0.730	0.483
C7	0.934	0.477	-0.581
S8	2.680	0.760	-0.472
C9	3.154	-0.958	-0.727
O10	2.984	1.084	0.941
H11	-1.216	-3.292	0.166
H12	-0.631	-1.844	1.157
H13	-2.276	-1.852	-1.460
H14	-1.610	0.096	1.439
H15	-3.577	2.170	0.669
H16	-1.829	2.947	-0.817
H17	-1.553	3.127	1.578
H18	0.670	1.081	1.386
H19	0.548	0.141	-1.534
H20	4.239	-0.997	-0.691
H21	2.716	-1.550	0.072
H22	2.797	-1.287	-1.701

## C=C[C@H](C[C@@H](C=C)c1ccco1)C(=O)OC

Relaxed:
atom	x (Å)	y (Å)	z (Å)
C1	0.471	-1.567	3.720
C2	0.988	-0.923	2.677
C3	0.229	-0.641	1.410
C4	0.874	-1.400	0.242
C5	0.166	-1.252	-1.122
C6	-1.302	-1.549	-1.033
C7	-1.868	-2.640	-1.544
C8	0.393	0.097	-1.722
C9	-0.430	1.076	-2.179
C10	0.419	2.139	-2.632
C11	1.688	1.719	-2.416
O12	1.693	0.476	-1.870
C13	0.254	0.854	1.169
O14	1.258	1.507	1.035
O15	-0.982	1.377	1.158
C16	-1.016	2.792	0.931
H17	-0.553	-1.917	3.714
H18	1.059	-1.762	4.605
H19	2.013	-0.570	2.697
H20	-0.805	-0.956	1.537
H21	1.910	-1.074	0.140
H22	0.881	-2.458	0.507
H23	0.621	-1.991	-1.787
H24	-1.914	-0.825	-0.507
H25	-1.283	-3.376	-2.080
H26	-2.927	-2.826	-1.442
H27	-1.506	1.044	-2.192
H28	0.122	3.081	-3.059
H29	2.650	2.163	-2.585
H30	-0.530	3.029	-0.012
H31	-2.067	3.058	0.906
H32	-0.506	3.313	1.738

2.535 eV higher:
atom	x (Å)	y (Å)	z (Å)
C1	0.471	-1.567	3.720
C2	0.988	-0.923	2.677
C3	0.229	-0.641	1.410
C4	0.874	-1.400	0.242
C5	0.166	-1.252	-1.122
C6	-1.118	-1.766	-1.190
C7	-1.868	-2.640	-1.544
C8	0.393	0.097	-1.722
C9	-0.430	1.076	-2.179
C10	0.419	2.139	-2.632
C11	1.688	1.719	-2.416
O12	1.693	0.476	-1.870
C13	0.254	0.854	1.169
O14	1.258	1.507	1.035
O15	-0.982	1.377	1.158
C16	-1.016	2.792	0.931
H17	-0.553	-1.917	3.714
H18	1.059	-1.762	4.605
H19	2.013	-0.570	2.697
H20	-0.805	-0.956	1.537
H21	1.910	-1.074	0.140
H22	0.881	-2.458	0.507
H23	0.621	-1.991	-1.787
H24	-1.914	-0.825	-0.507
H25	-1.283	-3.376	-2.080
H26	-2.927	-2.826	-1.442
H27	-1.506	1.044	-2.192
H28	0.122	3.081	-3.059
H29	2.650	2.163	-2.585
H30	-0.530	3.029	-0.012
H31	-2.067	3.058	0.906
H32	-0.506	3.313	1.738

## C#CC[C@H](O)CO

3.770 eV higher:
atom	x (Å)	y (Å)	z (Å)
C1	-0.617	-2.403	1.930
C2	0.135	-1.862	1.255
C3	0.827	-0.870	0.107
C4	-0.047	0.386	-0.016
O5	-1.457	0.301	-0.560
C6	0.548	1.381	-0.987
O7	-0.363	2.601	-1.128
H8	-0.994	-3.028	2.396
H9	1.090	-1.176	-0.781
H10	1.739	-0.605	0.571
H11	-0.172	0.817	1.081
H12	-1.996	-0.368	-0.075
H13	0.662	0.926	-1.883
H14	1.420	1.757	-0.588
H15	-1.179	2.382	-1.160

Relaxed:
atom	x (Å)	y (Å)	z (Å)
C1	-0.490	-2.505	1.795
C2	0.118	-1.757	1.071
C3	0.775	-0.799	0.185
C4	-0.077	0.457	0.021
O5	-1.359	0.144	-0.502
C6	0.538	1.420	-0.969
O7	-0.246	2.584	-1.109
H8	-0.997	-3.182	2.436
H9	0.929	-1.257	-0.794
H10	1.752	-0.531	0.590
H11	-0.181	0.956	0.989
H12	-1.793	-0.459	0.108
H13	0.658	0.907	-1.929
H14	1.520	1.738	-0.620
H15	-1.145	2.285	-1.273

## CC/C(=C/CC(C)=O)C1CC1

Relaxed:
atom	x (Å)	y (Å)	z (Å)
C1	-2.091	1.261	-1.485
C2	-0.674	1.739	-1.172
C3	0.105	0.719	-0.385
C4	0.533	0.995	0.855
C5	1.224	0.046	1.791
C6	0.258	-0.370	2.888
C7	-0.775	-1.402	2.510
O8	0.305	0.120	3.994
C9	0.306	-0.612	-1.034
C10	0.879	-0.694	-2.423
C11	1.686	-1.175	-1.251
H12	-2.070	0.335	-2.059
H13	-2.646	1.076	-0.565
H14	-2.633	2.003	-2.067
H15	-0.157	1.946	-2.112
H16	-0.711	2.674	-0.613
H17	0.327	1.979	1.262
H18	1.559	-0.840	1.253
H19	2.074	0.528	2.271
H20	-0.275	-2.348	2.295
H21	-1.293	-1.094	1.602
H22	-1.481	-1.537	3.323
H23	-0.462	-1.347	-0.820
H24	1.190	0.229	-2.889
H25	0.471	-1.431	-3.099
H26	2.518	-0.561	-0.942
H27	1.831	-2.238	-1.130

6.234 eV higher:
atom	x (Å)	y (Å)	z (Å)
C1	-2.100	1.360	-1.459
C2	-0.686	1.672	-1.058
C3	0.075	0.769	-0.258
C4	0.623	0.967	0.831
C5	1.320	0.145	1.764
C6	0.347	-0.440	2.808
C7	-0.838	-1.486	2.544
O8	0.374	0.281	4.029
C9	0.300	-0.640	-1.059
C10	0.903	-0.670	-2.407
C11	1.696	-1.190	-1.287
H12	-2.045	0.284	-2.010
H13	-2.625	1.092	-0.561
H14	-2.686	2.076	-2.172
H15	-0.194	1.874	-2.139
H16	-0.680	2.733	-0.676
H17	0.327	1.851	1.202
H18	1.425	-0.975	1.200
H19	2.165	0.471	2.347
H20	-0.250	-2.355	2.367
H21	-1.502	-1.195	1.657
H22	-1.454	-1.489	3.308
H23	-0.419	-1.229	-0.676
H24	1.214	0.174	-2.881
H25	0.401	-1.461	-3.091
H26	2.327	-0.643	-1.030
H27	1.721	-2.362	-1.007

## CCCC(N)(N)C#N

Relaxed:
atom	x (Å)	y (Å)	z (Å)
C1	0.004	-0.510	-2.594
C2	0.563	-0.233	-1.205
C3	-0.551	-0.100	-0.175
C4	-0.095	0.270	1.242
N5	-1.178	0.378	2.206
N6	0.786	-0.763	1.753
C7	0.568	1.606	1.190
N8	1.108	2.626	1.115
H9	0.802	-0.618	-3.327
H10	-0.643	0.304	-2.921
H11	-0.584	-1.427	-2.600
H12	1.232	-1.047	-0.921
H13	1.157	0.683	-1.222
H14	-1.093	-1.043	-0.085
H15	-1.261	0.662	-0.505
H16	-1.662	-0.512	2.236
H17	-1.838	1.090	1.923
H18	1.621	-0.843	1.191
H19	1.062	-0.524	2.697

1.789 eV higher:
atom	x (Å)	y (Å)	z (Å)
C1	0.004	-0.510	-2.594
C2	0.563	-0.233	-1.205
C3	-0.551	-0.100	-0.175
C4	-0.095	0.270	1.242
N5	-0.979	0.164	2.292
N6	0.786	-0.763	1.753
C7	0.568	1.606	1.190
N8	1.108	2.626	1.115
H9	0.802	-0.618	-3.327
H10	-0.643	0.304	-2.921
H11	-0.584	-1.427	-2.600
H12	1.232	-1.047	-0.921
H13	1.157	0.683	-1.222
H14	-1.093	-1.043	-0.085
H15	-1.261	0.662	-0.505
H16	-1.662	-0.512	2.236
H17	-1.838	1.090	1.923
H18	1.621	-0.843	1.191
H19	1.062	-0.524	2.697

## C=C(/C=C/CCl)CF

0.299 eV higher:
atom	x (Å)	y (Å)	z (Å)
C1	0.259	-2.323	-0.646
C2	-0.196	-1.073	-0.492
C3	0.604	-0.100	0.244
C4	0.254	1.164	0.426
C5	1.155	2.053	1.191
Cl6	0.250	2.757	2.646
C7	-1.510	-0.626	-1.123
F8	-2.137	-1.609	-1.764
H9	1.135	-2.664	-0.222
H10	-0.375	-3.078	-1.210
H11	1.479	-0.509	0.711
H12	-0.677	1.588	-0.003
H13	1.388	2.974	0.648
H14	2.014	1.600	1.589
H15	-1.338	0.222	-1.801
H16	-2.162	-0.313	-0.319

Relaxed:
atom	x (Å)	y (Å)	z (Å)
C1	0.208	-2.355	-0.654
C2	-0.211	-1.092	-0.500
C3	0.573	-0.129	0.266
C4	0.252	1.159	0.450
C5	1.107	2.093	1.226
Cl6	0.216	2.732	2.651
C7	-1.498	-0.613	-1.097
F8	-2.132	-1.622	-1.795
H9	1.139	-2.679	-0.212
H10	-0.368	-3.070	-1.219
H11	1.486	-0.510	0.710
H12	-0.657	1.578	0.036
H13	1.390	2.966	0.645
H14	1.998	1.602	1.604
H15	-1.320	0.208	-1.793
H16	-2.180	-0.269	-0.317

## C[C@](N)(O)c1ccccc1

1.985 eV higher:
atom	x (Å)	y (Å)	z (Å)
C1	-2.027	0.272	1.191
C2	-0.883	-0.679	0.811
N3	-1.389	-1.863	0.101
O4	-0.289	-0.924	2.187
C5	0.060	-0.017	-0.092
C6	1.209	0.848	0.431
C7	2.067	1.339	-0.292
C8	2.069	1.278	-1.658
C9	0.993	0.553	-2.245
C10	0.052	-0.124	-1.412
H11	-2.488	0.592	0.221
H12	-2.740	-0.195	1.756
H13	-1.668	1.197	1.687
H14	-1.963	-2.342	0.820
H15	-0.617	-2.561	-0.035
H16	0.468	-1.523	2.025
H17	1.229	0.948	1.571
H18	2.942	2.011	0.196
H19	2.812	1.772	-2.304
H20	0.908	0.477	-3.378
H21	-0.759	-0.714	-1.825

Relaxed:
atom	x (Å)	y (Å)	z (Å)
C1	-2.014	0.264	1.167
C2	-0.866	-0.684	0.865
N3	-1.392	-1.859	0.210
O4	-0.291	-0.973	2.144
C5	0.163	-0.019	-0.038
C6	1.187	0.749	0.517
C7	2.110	1.391	-0.300
C8	2.020	1.276	-1.683
C9	0.996	0.522	-2.243
C10	0.070	-0.119	-1.426
H11	-2.489	0.575	0.241
H12	-2.745	-0.239	1.799
H13	-1.639	1.138	1.695
H14	-2.029	-2.332	0.837
H15	-0.648	-2.504	-0.026
H16	0.492	-1.510	1.999
H17	1.254	0.842	1.592
H18	2.899	1.981	0.145
H19	2.739	1.773	-2.318
H20	0.917	0.429	-3.317
H21	-0.731	-0.701	-1.861